**Conformers (calculated, isolated molecules, atoms numbered as in the SMILES, hydrogens last, machine-learned potential, ±0.1 kcal/mol)**

C=CCC/C(=N\C)OC

conformer	shape	energy above the lowest (kcal/mol)
1	C1-C2-C3-C4 -119°; C2-C3-C4-C5 -61°; C3-C4-C5-N6 109°; C4-C5-O8-C9 178°	0.00
2	C1-C2-C3-C4 -111°; C2-C3-C4-C5 64°; C3-C4-C5-N6 -111°; C4-C5-O8-C9 -177°	0.12
3	C1-C2-C3-C4 -118°; C2-C3-C4-C5 -177°; C3-C4-C5-N6 -95°; C4-C5-O8-C9 -176°	0.16
4	C1-C2-C3-C4 117°; C2-C3-C4-C5 178°; C3-C4-C5-N6 -94°; C4-C5-O8-C9 -178°	0.32
5	C1-C2-C3-C4 0°; C2-C3-C4-C5 180°; C3-C4-C5-N6 -94°; C4-C5-O8-C9 -177°	0.37

C=CCC/C(=N/CB(O)O)OC

conformer	shape	energy above the lowest (kcal/mol)
1	C1-C2-C3-C4 -116°; C2-C3-C4-C5 -179°; C3-C4-C5-N6 2°; C5-N6-C7-B8 -177°; N6-C7-B8-O9 180°; hydrogen bond O10-H···N6 2.11 Å	0.00
2	C1-C2-C3-C4 116°; C2-C3-C4-C5 71°; C3-C4-C5-N6 7°; C5-N6-C7-B8 -180°; N6-C7-B8-O9 -180°; hydrogen bond O10-H···N6 2.12 Å	0.08
3	C1-C2-C3-C4 -125°; C2-C3-C4-C5 64°; C3-C4-C5-N6 -103°; C5-N6-C7-B8 -90°; N6-C7-B8-O9 -178°	0.32